Relaxed molecules, calculated positions (Å). Atoms in no particular order

{"atoms": ["H", "H", "H", "H", "C", "C", "O", "H", "C", "C", "H", "C", "H", "O", "H", "C", "H", "H", "H", "C", "C", "H", "H", "C", "H"],
 "positions": [[-2.597, -2.759, 1.398], [-1.643, -3.67, 0.227], [0.611, -0.022, -0.686], [5.528, 2.175, 0.26], [3.662, 2.151, 0.27], [-0.925, 0.74, 0.672], [3.603, 2.477, 1.424], [-3.84, -1.633, -0.576], [-2.897, -1.648, -1.126], [-1.691, -2.737, 0.788], [0.947, 2.658, 0.739], [-1.814, -0.265, 0.624], [-1.153, 1.594, 1.3], [4.833, 1.978, -0.38], [-0.835, -2.691, 1.458], [0.342, 0.803, -0.037], [-2.905, -0.82, -1.833], [-2.851, -2.582, -1.687], [2.681, 1.009, -1.228], [-1.718, -1.538, -0.16], [2.491, 1.911, -0.648], [2.492, 2.741, -1.361], [-2.718, -0.165, 1.221], [1.191, 1.832, 0.082], [-0.796, -1.542, -0.741]]}

Bonds of each atom but hydrogen, with their lengths:
C5: O7 1.201, O14 1.350, C21 1.507
C6: C12 1.343, H13 1.084, C16 1.453
O7: C5 1.201
C9: H8 1.092, H17 1.089, H18 1.091, C20 1.528
C10: H1 1.092, H2 1.090, H15 1.088, C20 1.529
C12: C6 1.343, C20 1.498, H23 1.088
O14: H4 0.965, C5 1.350
C16: H3 1.084, C6 1.453, C24 1.339
C20: C9 1.528, C10 1.529, C12 1.498, H25 1.090
C21: C5 1.507, H19 1.089, H22 1.094, C24 1.493
C24: H11 1.083, C16 1.339, C21 1.493

Double bonds: C5=O7, C6=C12, C16=C24

SMILES: CC(C)/C=C\C=C\CC(=O)O

Atoms in the order of the SMILES: C9, C20, C10, C12, C6, C16, C24, C21, C5, O7, O14

---

{"atoms": ["C", "C", "H", "C", "H", "H", "H", "C", "H", "H", "N", "H", "H", "H", "H", "H", "C", "C", "C", "H", "H", "H", "O", "H", "C", "C", "H", "Si", "O", "C", "H"],
 "positions": [[-1.194, -0.256, 2.408], [-0.521, 0.064, -1.092], [1.198, -1.679, 1.332], [1.593, 1.5, 0.613], [-1.182, 0.81, 2.575], [0.973, 1.462, 1.51], [2.195, -0.707, -2.682], [-1.538, -2.266, 0.992], [1.533, -2.434, -0.235], [-2.561, -2.531, 0.715], [-1.499, 2.175, -0.932], [2.169, 1.05, -2.583], [-0.62, -0.723, -1.841], [-2.546, -0.382, -0.532], [3.423, 0.128, -1.734], [-1.696, 3.145, -1.118], [-1.659, 0.032, -0.036], [1.73, -1.562, 0.389], [-1.434, -0.784, 1.208], [2.8, -1.552, 0.604], [-1.035, -0.9, 3.263], [-1.271, -2.816, 1.89], [-2.67, 2.01, 1.032], [2.637, 1.531, 0.93], [2.369, 0.14, -2.018], [-0.716, 1.397, -1.772], [1.381, 2.434, 0.09], [1.306, 0.027, -0.493], [-0.26, 1.783, -2.821], [-2.016, 1.502, 0.158], [-0.889, -2.598, 0.18]]}

Bonds of each atom but hydrogen, with their lengths:
C1: H5 1.079, C19 1.333, H21 1.082
C2: H13 1.091, C17 1.553, C26 1.509, Si28 1.923
C4: H6 1.091, H24 1.092, H27 1.091, Si28 1.864
C8: H10 1.092, C19 1.501, H22 1.086, H31 1.091
N11: H16 1.007, C26 1.387, C30 1.381
C17: C2 1.553, H14 1.097, C19 1.505, C30 1.525
C18: H3 1.089, H9 1.090, H20 1.091, Si28 1.866
C19: C1 1.333, C8 1.501, C17 1.505
O23: C30 1.204
C25: H7 1.090, H12 1.090, H15 1.092, Si28 1.862
C26: C2 1.509, N11 1.387, O29 1.207
Si28: C2 1.923, C4 1.864, C18 1.866, C25 1.862
O29: C26 1.207
C30: N11 1.381, C17 1.525, O23 1.204

Double bonds: C1=C19, O23=C30, C26=O29

SMILES: C=C(C)[C@H]1C(=O)NC(=O)[C@H]1[Si](C)(C)C

Atoms in the order of the SMILES: C1, C19, C8, C17, C30, O23, N11, C26, O29, C2, Si28, C4, C25, C18